## Calculated bonds broken and formed (isolated molecules, 298.15 K, bond dissociation enthalpies in kJ/mol, ±3 kJ/mol)

COC(=O)c1cc2cccc(OC)c2[nH]1 + CCl -> COC(C)=O + COc1cccc2cc(Cl)[nH]c12: ΔH 18 kJ/mol
  broken: C-C in COC(=O)c1cc2cccc(OC)c2[nH]1 488, C-Cl in CCl 350
  formed: C-C in COC(C)=O 395, C-Cl in COc1cccc2cc(Cl)[nH]c12 425